Conformers, calculated (isolated molecules, atoms numbered as in the SMILES, hydrogens last, from a machine-learned potential, ±0.4 kJ/mol)

C[P@](C[C@@H](N)C(=O)S(C)(=O)=O)c1cnns1

| conformer | shape | energy above the lowest (kJ/mol) |
| --- | --- | --- |
| 1 | C1-P2-C3-C4 167°; P2-C3-C4-N5 -63°; C3-C4-N5-H23 67°; C3-C4-C6-O7 -105°; C4-C6-S8-C9 -174° | 0.0 |
| 2 | C1-P2-C3-C4 -44°; P2-C3-C4-N5 160°; C3-C4-N5-H23 66°; C3-C4-C6-O7 -52°; C4-C6-S8-C9 -170° | 5.2 |
| 3 | C1-P2-C3-C4 95°; P2-C3-C4-N5 -61°; C3-C4-N5-H23 160°; C3-C4-C6-O7 -133°; C4-C6-S8-C9 170° | 9.3 |
| 4 | C1-P2-C3-C4 -53°; P2-C3-C4-N5 79°; C3-C4-N5-H23 -171°; C3-C4-C6-O7 -97°; C4-C6-S8-C9 179° | 10.9 |
| 5 | C1-P2-C3-C4 176°; P2-C3-C4-N5 -55°; C3-C4-N5-H23 -53°; C3-C4-C6-O7 -97°; C4-C6-S8-C9 -169° | 11.4 |

C[P@](C[C@H](N)N[C@@]12CC[C@@H]1CCNC2)c1cnc[nH]1

| conformer | shape | energy above the lowest (kJ/mol) |
| --- | --- | --- |
| 1 | C1-P2-C3-C4 174°; P2-C3-C4-N5 -163°; C3-C4-N5-H26 177°; C3-C4-N6-C7 -145°; C4-N6-C7-C8 -52° | 0.0 |
| 2 | C1-P2-C3-C4 -170°; P2-C3-C4-N5 -69°; C3-C4-N5-H26 52°; C3-C4-N6-C7 -146°; C4-N6-C7-C8 -39°; N6 on C7 axial; C8 on C7 axial; C9 on C10 axial | 1.1 |
| 3 | C1-P2-C3-C4 178°; P2-C3-C4-N5 -166°; C3-C4-N5-H26 173°; C3-C4-N6-C7 -168°; C4-N6-C7-C8 -3°; N6 on C7 axial; C8 on C7 axial; C9 on C10 axial | 8.7 |
| 4 | C1-P2-C3-C4 -42°; P2-C3-C4-N5 59°; C3-C4-N5-H26 -75°; C3-C4-N6-C7 -75°; C4-N6-C7-C8 73°; N6 on C7 axial; C8 on C7 axial; C9 on C10 axial; hydrogen bond N19-H···N6 1.95 Å | 14.2 |
| 5 | C1-P2-C3-C4 -173°; P2-C3-C4-N5 -64°; C3-C4-N5-H26 -71°; C3-C4-N6-C7 -143°; C4-N6-C7-C8 66° | 15.3 |

C[P@](C[C@H](O)[C@H]1C[C@@H]2CCOC[C@@H]2C1)[C@]1(C(F)F)CC[C@@H](NO)S1

| conformer | shape | energy above the lowest (kJ/mol) |
| --- | --- | --- |
| 1 | C1-P2-C3-C4 155°; P2-C3-C4-O5 -61°; C3-C4-O5-H31 62°; C3-C4-C6-C7 61°; C1-P2-C15-C16 167°; C7 on C8 equatorial; C14 on C13 axial | 0.0 |
| 2 | C1-P2-C3-C4 88°; P2-C3-C4-O5 -63°; C3-C4-O5-H31 -63°; C3-C4-C6-C7 60°; C1-P2-C15-C16 37°; C7 on C8 equatorial; C14 on C13 axial | 7.1 |
| 3 | C1-P2-C3-C4 -175°; P2-C3-C4-O5 -51°; C3-C4-O5-H31 71°; C3-C4-C6-C7 69°; C1-P2-C15-C16 56°; C7 on C8 axial; C14 on C13 equatorial | 7.4 |
| 4 | C1-P2-C3-C4 95°; P2-C3-C4-O5 -61°; C3-C4-O5-H31 171°; C3-C4-C6-C7 60°; C1-P2-C15-C16 42°; C7 on C8 equatorial; C14 on C13 axial | 7.8 |
| 5 | C1-P2-C3-C4 153°; P2-C3-C4-O5 -61°; C3-C4-O5-H31 62°; C3-C4-C6-C7 66°; C1-P2-C15-C16 167°; C7 on C8 axial; C14 on C13 equatorial | 14.5 |

C[P@](C[C@H](O)[C@@H]1C[C@H]2CCOC[C@@H]2C1)[C@@]1(C(F)F)CC[C@@H](NO)S1

| conformer | shape | energy above the lowest (kJ/mol) |
| --- | --- | --- |
| 1 | C1-P2-C3-C4 177°; P2-C3-C4-O5 78°; C3-C4-O5-H31 178°; C3-C4-C6-C7 -62°; C1-P2-C15-C16 68°; C7 on C8 equatorial; C14 on C13 equatorial | 0.0 |
| 2 | C1-P2-C3-C4 93°; P2-C3-C4-O5 -64°; C3-C4-O5-H31 -70°; C3-C4-C6-C7 -68°; C1-P2-C15-C16 -77°; C7 on C8 equatorial; C14 on C13 equatorial | 6.6 |
| 3 | C1-P2-C3-C4 -60°; P2-C3-C4-O5 -166°; C3-C4-O5-H31 175°; C3-C4-C6-C7 178°; C1-P2-C15-C16 163°; C7 on C8 equatorial; C14 on C13 equatorial | 9.9 |
| 4 | C1-P2-C3-C4 102°; P2-C3-C4-O5 64°; C3-C4-O5-H31 -54°; C3-C4-C6-C7 -65°; C1-P2-C15-C16 -65°; C7 on C8 equatorial; C14 on C13 equatorial | 10.0 |
| 5 | C1-P2-C3-C4 175°; P2-C3-C4-O5 -60°; C3-C4-O5-H31 45°; C3-C4-C6-C7 180°; C1-P2-C15-C16 65° | 18.0 |

C[P@](C[C@H](O)[C@@H]1CCCc2ccccc21)c1conc1C(=O)O

| conformer | shape | energy above the lowest (kJ/mol) |
| --- | --- | --- |
| 1 | C1-P2-C3-C4 77°; P2-C3-C4-O5 177°; C3-C4-O5-H30 178°; C3-C4-C6-C7 53°; C1-P2-C16-C17 -7°; hydrogen bond O23-H···N19 2.11 Å | 0.0 |
| 2 | C1-P2-C3-C4 -180°; P2-C3-C4-O5 -62°; C3-C4-O5-H30 48°; C3-C4-C6-C7 -35°; C1-P2-C16-C17 -129°; hydrogen bond O23-H···N19 2.05 Å | 2.1 |
| 3 | C1-P2-C3-C4 -175°; P2-C3-C4-O5 -57°; C3-C4-O5-H30 80°; C3-C4-C6-C7 -37°; C1-P2-C16-C17 7°; hydrogen bond O5-H···O22 2.00 Å | 2.6 |
| 4 | C1-P2-C3-C4 73°; P2-C3-C4-O5 -174°; C3-C4-O5-H30 -71°; C3-C4-C6-C7 -160°; C1-P2-C16-C17 -126° | 7.4 |
| 5 | C1-P2-C3-C4 -174°; P2-C3-C4-O5 -58°; C3-C4-O5-H30 82°; C3-C4-C6-C7 -164°; C1-P2-C16-C17 9°; hydrogen bond O5-H···O22 1.98 Å | 9.6 |

C[P@](C[C@@H](O)[C@H]1CCCc2ccccc21)c1conc1C(=O)O

| conformer | shape | energy above the lowest (kJ/mol) |
| --- | --- | --- |
| 1 | C1-P2-C3-C4 -177°; P2-C3-C4-O5 59°; C3-C4-O5-H30 71°; C3-C4-C6-C7 159°; C1-P2-C16-C17 -111° | 0.0 |
| 2 | C1-P2-C3-C4 -159°; P2-C3-C4-O5 83°; C3-C4-O5-H30 52°; C3-C4-C6-C7 -65°; C1-P2-C16-C17 -123°; hydrogen bond O23-H···N19 2.05 Å | 0.1 |
| 3 | C1-P2-C3-C4 -173°; P2-C3-C4-O5 78°; C3-C4-O5-H30 58°; C3-C4-C6-C7 -65°; C1-P2-C16-C17 -3° | 9.1 |
| 4 | C1-P2-C3-C4 65°; P2-C3-C4-O5 81°; C3-C4-O5-H30 -55°; C3-C4-C6-C7 -66°; C1-P2-C16-C17 -138° | 10.0 |
| 5 | C1-P2-C3-C4 -175°; P2-C3-C4-O5 -49°; C3-C4-O5-H30 72°; C3-C4-C6-C7 47°; C1-P2-C16-C17 9°; hydrogen bond O5-H···O22 2.06 Å; hydrogen bond O23-H···N19 2.11 Å | 10.8 |